# Effects of one substituent, computed (gas phase, 298.15 K, machine-learned potential, ±0.5 kcal/mol)

## Bond dissociation enthalpy

substituent: molecule, product, bond dissociation enthalpy (kcal/mol)
amino: COC(N)(Cc1cccs1)OC, [CH2]OC(N)(Cc1cccs1)OC + [H], 96.9
ethyl: CCC(Cc1cccs1)(OC)OC, [CH2]OC(CC)(Cc1cccs1)OC + [H], 96.5
methylsulfonyl: COC(Cc1cccs1)(OC)S(C)(=O)=O, [CH2]OC(Cc1cccs1)(OC)S(C)(=O)=O + [H], 98.1
hydroxy: COC(O)(Cc1cccs1)OC, [CH2]OC(O)(Cc1cccs1)OC + [H], 98.2
cyanomethyl: COC(CC#N)(Cc1cccs1)OC, [CH2]OC(CC#N)(Cc1cccs1)OC + [H], 97.0

## Deprotonation enthalpy

substituent: molecule, product, deprotonation enthalpy (kcal/mol)
methylsulfonyl: CSCC(=O)NCS(C)(=O)=O, CSCC(=O)N[CH-]S(C)(=O)=O, 357.1
nitro: CSCC(=O)NC[N+](=O)[O-], CSCC(=O)N[CH-][N+](=O)[O-], 344.9
cyano: CSCC(=O)NCC#N, CSCC(=O)N[CH-]C#N, 359.2
methoxycarbonyl: COC(=O)CNC(=O)CSC, COC(=O)[CH-]NC(=O)CSC, 359.1
carbamoyl: CSCC(=O)NCC(N)=O, CSCC(=O)N[CH-]C(N)=O, 362.0

## Hydrolysis of the C(=O)-N bond with O

substituent: molecule, product, reaction enthalpy (kcal/mol)
tert-butyl: CC(C)(C)CC(=O)Nc1cccc(C(C)(C)C)c1, CC(C)(C)CC(=O)O + CC(C)(C)c1cccc(N)c1, 2.6
ethynyl: C#CCC(=O)Nc1cccc(C(C)(C)C)c1, C#CCC(=O)O + CC(C)(C)c1cccc(N)c1, 6.1
ethyl: CCCC(=O)Nc1cccc(C(C)(C)C)c1, CC(C)(C)c1cccc(N)c1 + CCCC(=O)O, 2.3
vinyl: C=CCC(=O)Nc1cccc(C(C)(C)C)c1, C=CCC(=O)O + CC(C)(C)c1cccc(N)c1, 3.6
H: CC(=O)Nc1cccc(C(C)(C)C)c1, CC(=O)O + CC(C)(C)c1cccc(N)c1, 1.9